Conformers, calculated (isolated molecules, atoms numbered as in the SMILES, hydrogens last, from a machine-learned potential, ±0.1 kcal/mol)

O[C@H]1C=CCC[C@H]1c1cccs1

conformer,shape,energy above the lowest (kcal/mol)
1,H13-O1-C2-C3 178°; C6-C7-C8-C9 36°,0.00
2,H13-O1-C2-C3 172°; C6-C7-C8-C9 -137°,0.33
3,H13-O1-C2-C3 -67°; C6-C7-C8-C9 -105°,0.70
4,H13-O1-C2-C3 -73°; C6-C7-C8-C9 74°,0.84
5,H13-O1-C2-C3 -36°; C6-C7-C8-C9 -106°,1.28

O[C@H]1C=CCC[C@@H]1c1cccs1

conformer,shape,energy above the lowest (kcal/mol)
1,H13-O1-C2-C3 -178°; C6-C7-C8-C9 138°,0.00
2,H13-O1-C2-C3 -41°; C6-C7-C8-C9 -100°,1.66
3,H13-O1-C2-C3 -55°; C6-C7-C8-C9 126°,1.89
4,H13-O1-C2-C3 67°; C6-C7-C8-C9 -57°,3.00

CC(=O)CBc1ccncc1

conformer,shape,energy above the lowest (kcal/mol)
1,C1-C2-C4-B5 81°; C2-C4-B5-C6 140°; C4-B5-C6-C7 173°,0.00
2,C1-C2-C4-B5 87°; C2-C4-B5-C6 89°; C4-B5-C6-C7 -8°,0.12
3,C1-C2-C4-B5 -88°; C2-C4-B5-C6 -94°; C4-B5-C6-C7 -171°,0.13

O=C(NCCl)OCF

conformer,shape,energy above the lowest (kcal/mol)
1,O1-C2-N3-C4 -13°; C2-N3-C4-Cl5 -86°; O1-C2-O6-C7 -7°; C2-O6-C7-F8 -86°,0.00
2,O1-C2-N3-C4 -168°; C2-N3-C4-Cl5 79°; O1-C2-O6-C7 -5°; C2-O6-C7-F8 -86°,1.31
3,O1-C2-N3-C4 14°; C2-N3-C4-Cl5 84°; O1-C2-O6-C7 0°; C2-O6-C7-F8 -178°,2.09
4,O1-C2-N3-C4 0°; C2-N3-C4-Cl5 -179°; O1-C2-O6-C7 0°; C2-O6-C7-F8 -180°,5.91

13
O=C(NCCl)OCF conformer 1, 0.00 kcal/mol
O -0.789 -1.110 0.309
C -0.172 -0.146 -0.052
N 1.164 0.060 0.127
C 1.888 -0.764 1.021
Cl 1.814 -0.183 2.728
O -0.700 0.914 -0.728
C -2.032 0.758 -1.122
F -2.071 0.111 -2.324
H 1.512 0.979 -0.083
H 1.459 -1.758 1.017
H 2.937 -0.782 0.757
H -2.430 1.757 -1.255
H -2.579 0.164 -0.396

13
O=C(NCCl)OCF conformer 2, 1.31 kcal/mol
O 0.690 1.503 -1.165
C 0.340 0.502 -0.603
N 0.226 -0.722 -1.199
C -0.409 -1.842 -0.609
Cl -2.213 -1.782 -0.716
O 0.020 0.422 0.717
C 0.222 1.599 1.446
F 1.514 1.640 1.881
H 0.285 -0.680 -2.201
H -0.171 -1.902 0.443
H -0.113 -2.745 -1.127
H -0.432 1.537 2.309
H 0.041 2.470 0.824

13
O=C(NCCl)OCF conformer 3, 2.09 kcal/mol
O -0.856 0.003 -1.094
C -0.220 -0.092 -0.076
N 1.061 -0.559 0.021
C 1.840 -0.700 -1.152
Cl 2.655 0.834 -1.645
O -0.689 0.219 1.148
C -2.030 0.675 1.135
F -2.311 0.981 2.422
H 1.528 -0.408 0.898
H 1.198 -0.983 -1.976
H 2.633 -1.420 -0.998
H -2.693 -0.117 0.797
H -2.117 1.567 0.520

13
O=C(NCCl)OCF conformer 4, 5.91 kcal/mol
O 0.029 -1.385 -0.188
C 0.103 -0.180 -0.093
N -0.784 0.593 0.566
C -1.904 -0.031 1.222
Cl -2.895 1.233 1.964
O 1.087 0.567 -0.636
C 2.048 -0.200 -1.337
F 2.947 0.698 -1.801
H -0.655 1.587 0.618
H -1.578 -0.704 2.009
H -2.523 -0.570 0.511
H 2.543 -0.893 -0.661
H 1.583 -0.714 -2.173